Bond strengths of CSc1ccnc(C2CC2)c1 (computed, isolated molecules, 298.15 K, from a machine-learned potential, ±0.5 kcal/mol)

bond: radicals formed, bond dissociation enthalpy (kcal/mol)
C-S: [CH3] + [S]c1ccnc(C2CC2)c1, 71.1
C-S: C[S] + [c]1ccnc(C2CC2)c1, 86.8
C-C: CSc1c[c]ncc1 + [CH]1CC1, 110.7
C-H: [CH2]Sc1ccnc(C2CC2)c1 + [H], 94.7
C-H: CSc1[c]cnc(C2CC2)c1 + [H], 113.4
C-H: CSc1c[c]nc(C2CC2)c1 + [H], 106.6
C-H: CSc1ccnc([C]2CC2)c1 + [H], 101.5
C-H: CSc1ccnc(C2[CH]C2)c1 + [H], 110.7
C-H: CSc1[c]c(C2CC2)ncc1 + [H], 112.4